Calculated bond strengths (isolated molecules, 298.15 K, machine-learned potential, ±0.5 kcal/mol)

**C=Cc1ccc(SC)nn1**

bond: radicals formed; bond dissociation enthalpy (kcal/mol)
C-C: vinyl radical, [CH]=C + CSc1cc[c]nn1; 114.0
C-H: C=Cc1c[c]c(SC)nn1 + hydrogen atom, [H]; 111.5
C-H: [CH]=Cc1ccc(SC)nn1 + hydrogen atom, [H]; 110.7
C-H: C=Cc1[c]cc(SC)nn1 + hydrogen atom, [H]; 110.5
C-H: C=[C]c1ccc(SC)nn1 + hydrogen atom, [H]; 105.9
C-H: [CH2]Sc1ccc(C=C)nn1 + hydrogen atom, [H]; 95.2
C-S: C=Cc1cc[c]nn1 + C[S]; 86.3
C-S: C=Cc1ccc([S])nn1 + methyl radical, [CH3]; 74.2

**C1CC2SCSC2N1**

C-H: [CH]1CNC2SCSC12 + hydrogen atom, [H]; 96.4
N-H: C1CC2SCSC2[N]1 + hydrogen atom, [H]; 94.1
C-H: [CH]1CC2SCSC2N1 + hydrogen atom, [H]; 92.5
C-H: C1C[C]2SCSC2N1 + hydrogen atom, [H]; 91.5
C-H: [CH]1SC2CCNC2S1 + hydrogen atom, [H]; 87.9
C-H: C1CC2SCS[C]2N1 + hydrogen atom, [H]; 87.7

**CS(=O)(=O)CC=C=CC(=O)O**

O-H: CS(=O)(=O)CC=C=CC([O])=O + hydrogen atom, [H]; 110.2
C-O: CS(=O)(=O)CC=C=C[C]=O + hydroxyl radical, [OH]; 109.1
C-H: [CH2]S(=O)(=O)CC=C=CC(=O)O + hydrogen atom, [H]; 104.8
C-H: CS(=O)(=O)CC=C=[C]C(=O)O + hydrogen atom, [H]; 94.2
C-H: CS(=O)(=O)[CH]C=C=CC(=O)O + hydrogen atom, [H]; 90.2
C-H: CS(=O)(=O)C[C]=C=CC(=O)O + hydrogen atom, [H]; 87.1
C-C: [CH2]S(C)(=O)=O + [CH]=C=CC(=O)O; 81.4
C-C: [CH]=C=CCS(C)(=O)=O + O=[C]O; 81.4
C-S: methyl radical, [CH3] + O=C(O)C=C=CC[S](=O)=O; 72.7
C-S: C[S](=O)=O + [CH2]C=C=CC(=O)O; 59.1